**Effects of one substituent (calculated, isolated molecules, 298.15 K, machine-learned potential, ±0.02 eV)**

Bond dissociation enthalpy

{"substituent": "isopropyl", "molecule": "CC(C)CN(C)C(=O)Cc1ccccc1", "product": "[CH2]N(CC(C)C)C(=O)Cc1ccccc1 + [H]", "bond_dissociation_enthalpy_ev": 4.046}
{"substituent": "tert-butyl", "molecule": "CN(CC(C)(C)C)C(=O)Cc1ccccc1", "product": "[CH2]N(CC(C)(C)C)C(=O)Cc1ccccc1 + [H]", "bond_dissociation_enthalpy_ev": 4.021}
{"substituent": "acetoxy", "molecule": "CC(=O)OCN(C)C(=O)Cc1ccccc1", "product": "[CH2]N(COC(C)=O)C(=O)Cc1ccccc1 + [H]", "bond_dissociation_enthalpy_ev": 4.138}
{"substituent": "H", "molecule": "CN(C)C(=O)Cc1ccccc1", "product": "[CH2]N(C)C(=O)Cc1ccccc1 + [H]", "bond_dissociation_enthalpy_ev": 4.007}
{"substituent": "methylsulfonyl", "molecule": "CN(CS(C)(=O)=O)C(=O)Cc1ccccc1", "product": "[CH2]N(CS(C)(=O)=O)C(=O)Cc1ccccc1 + [H]", "bond_dissociation_enthalpy_ev": 4.098}
{"substituent": "cyclopropyl", "molecule": "CN(CC1CC1)C(=O)Cc1ccccc1", "product": "[CH2]N(CC1CC1)C(=O)Cc1ccccc1 + [H]", "bond_dissociation_enthalpy_ev": 4.010}
{"substituent": "acetyl", "molecule": "CC(=O)CN(C)C(=O)Cc1ccccc1", "product": "[CH2]N(CC(C)=O)C(=O)Cc1ccccc1 + [H]", "bond_dissociation_enthalpy_ev": 4.036}
{"substituent": "dimethylamino", "molecule": "CN(C)CN(C)C(=O)Cc1ccccc1", "product": "[CH2]N(CN(C)C)C(=O)Cc1ccccc1 + [H]", "bond_dissociation_enthalpy_ev": 4.057}

{"substituent": "bromo", "molecule": "COC(=O)CC(O)CBr", "product": "COC(=O)C[CH]CBr + [OH]", "bond_dissociation_enthalpy_ev": 4.108}
{"substituent": "trifluoromethyl", "molecule": "COC(=O)CC(O)CC(F)(F)F", "product": "COC(=O)C[CH]CC(F)(F)F + [OH]", "bond_dissociation_enthalpy_ev": 4.221}
{"substituent": "carbamoyl", "molecule": "COC(=O)CC(O)CC(N)=O", "product": "COC(=O)C[CH]CC(N)=O + [OH]", "bond_dissociation_enthalpy_ev": 4.257}
{"substituent": "methoxycarbonyl", "molecule": "COC(=O)CC(O)CC(=O)OC", "product": "COC(=O)C[CH]CC(=O)OC + [OH]", "bond_dissociation_enthalpy_ev": 4.274}
{"substituent": "isopropyl", "molecule": "COC(=O)CC(O)CC(C)C", "product": "COC(=O)C[CH]CC(C)C + [OH]", "bond_dissociation_enthalpy_ev": 4.258}
{"substituent": "aminomethyl", "molecule": "COC(=O)CC(O)CCN", "product": "COC(=O)C[CH]CCN + [OH]", "bond_dissociation_enthalpy_ev": 4.310}
{"substituent": "mercapto", "molecule": "COC(=O)CC(O)CS", "product": "COC(=O)C[CH]CS + [OH]", "bond_dissociation_enthalpy_ev": 4.210}
{"substituent": "H", "molecule": "COC(=O)CC(C)O", "product": "C[CH]CC(=O)OC + [OH]", "bond_dissociation_enthalpy_ev": 4.260}

Deprotonation enthalpy

{"substituent": "acetyl", "molecule": "CC(=O)CNS(=O)(=O)CBr", "product": "CC(=O)[CH-]NS(=O)(=O)CBr", "deprotonation_enthalpy_ev": 14.754}
{"substituent": "carboxy", "molecule": "O=C(O)CNS(=O)(=O)CBr", "product": "O=C(O)[CH-]NS(=O)(=O)CBr", "deprotonation_enthalpy_ev": 14.968}
{"substituent": "cyano", "molecule": "N#CCNS(=O)(=O)CBr", "product": "N#C[CH-]NS(=O)(=O)CBr", "deprotonation_enthalpy_ev": 15.108}
{"substituent": "carbamoyl", "molecule": "NC(=O)CNS(=O)(=O)CBr", "product": "NC(=O)[CH-]NS(=O)(=O)CBr", "deprotonation_enthalpy_ev": 15.206}
{"substituent": "nitro", "molecule": "O=[N+]([O-])CNS(=O)(=O)CBr", "product": "O=[N+]([O-])[CH-]NS(=O)(=O)CBr", "deprotonation_enthalpy_ev": 14.460}
{"substituent": "methylsulfonyl", "molecule": "CS(=O)(=O)CNS(=O)(=O)CBr", "product": "CS(=O)(=O)[CH-]NS(=O)(=O)CBr", "deprotonation_enthalpy_ev": 15.134}
{"substituent": "methoxycarbonyl", "molecule": "COC(=O)CNS(=O)(=O)CBr", "product": "COC(=O)[CH-]NS(=O)(=O)CBr", "deprotonation_enthalpy_ev": 15.015}
{"substituent": "formyl", "molecule": "O=CCNS(=O)(=O)CBr", "product": "O=C[CH-]NS(=O)(=O)CBr", "deprotonation_enthalpy_ev": 14.707}